**Geometry and vibrations, calculated (gas phase, Å, at the energy minimum)**

C=C[C@H]1CO[C@H](OS(C)(=O)=O)C1, C7H12O4S:

24
C7H12O4S
C -0.7646 0.5644 -1.0269
C 0.1184 3.2132 -2.0556
H 1.3084 1.0601 1.4749
C 0.3714 1.2068 0.9409
S -0.3700 -2.9858 0.4346
H 1.3641 0.5495 -0.8400
O -1.7529 -3.0930 0.7636
H 1.5905 -2.6370 1.6594
C -0.9609 -0.4686 0.0578
C 0.5491 -2.7973 1.9203
O -0.5097 0.1090 1.2399
C 0.8337 2.5799 -1.1278
H 0.4019 4.1972 -2.3987
H -0.7587 2.7685 -2.5047
O -0.1267 -1.6018 -0.3035
H 1.7146 3.0676 -0.7236
H -0.7286 0.1209 -2.0174
H -1.9703 -0.8380 0.2061
H 0.4314 -3.7244 2.4749
H -0.1030 2.1241 1.2921
O 0.2665 -3.9578 -0.3794
H 0.1441 -1.9544 2.4712
C 0.5394 1.2187 -0.5822
H -1.5881 1.2780 -0.9761

Vibrational wavenumbers, cm⁻¹: 34, 60, 69, 114, 124, 186, 204, 223, 281, 297, 334, 368, 418, 495, 520, 533, 572, 611, 663, 732, 797, 845, 888, 901, 935, 944, 957, 991, 998, 1008, 1013, 1023, 1068, 1105, 1140, 1166, 1204, 1218, 1258, 1307, 1317, 1335, 1361, 1365, 1380, 1394, 1419, 1424, 1462, 1465, 1471, 1489, 1533, 1694, 3043, 3052, 3068, 3071, 3110, 3144, 3150, 3152, 3157, 3177, 3188, 3244
Zero-point energy: 510 kJ/mol
Entropy at 298.15 K (vibrations below 60 cm^-1 counted as 60): 460.9 J/(mol K)
Rotational constants (GHz): 2.122, 0.428, 0.409

O[C@H](Nc1ccccc1)N1CCCC[C@H]2Cc3ccccc3C[C@H]21, C21H26N2O:

50
C21H26N2O
N -2.5914 0.4684 0.8651
H 2.1824 1.9703 0.7392
H 0.7120 1.2418 -1.0115
H -7.2783 -0.7288 -1.2699
C -5.4417 0.3598 -1.5159
H 5.3131 -0.1891 -2.1112
H 3.7307 0.0247 1.6698
H -3.5413 1.3608 -1.5024
O -1.6685 2.2579 -0.3289
C -4.2004 0.6865 -0.9767
C -0.0979 1.4916 1.9458
C 4.4315 -0.8168 -2.1563
C 0.6362 0.7846 3.0826
C -4.7037 -0.6877 0.9368
H -6.6030 -1.6639 0.9291
H 2.2780 -0.9369 1.5425
H 0.4056 1.3093 4.0131
H -5.7220 0.7754 -2.4739
H 5.3523 -2.2765 -3.4286
C 0.8756 0.5452 -0.1778
N -0.2572 0.6432 0.7629
C 2.1475 -1.2321 -1.5102
C -6.3168 -0.4826 -0.8436
C 2.2321 0.9266 0.4191
H 2.5500 0.1346 3.7855
H -4.4143 -1.0955 1.8974
C 3.3172 -2.7882 -2.9563
C 3.2627 0.8794 -0.7095
H 0.8177 -1.5653 0.1248
C 2.6408 0.0890 1.6361
C 2.1772 -2.4080 -2.2642
H -2.0511 2.7080 0.4302
H 3.0422 1.6848 -1.4173
C 3.2849 -0.4254 -1.4613
H -1.1045 1.7181 2.2968
C -5.9371 -1.0048 0.3899
C -3.8203 0.1597 0.2593
H 2.5688 1.7113 3.0246
H 4.2553 1.0869 -0.3050
C 0.9094 -0.8839 -0.7245
C -1.4834 0.9041 0.0495
H 0.3749 2.4535 1.7150
H 0.2171 -0.2208 3.1695
H -2.2863 -0.2543 1.4993
C 2.1511 0.7029 2.9429
H 3.3211 -3.7012 -3.5349
H 0.0292 -1.0643 -1.3449
H 1.2908 -3.0294 -2.3036
C 4.4555 -1.9880 -2.8988
H -1.4437 0.3648 -0.8995

Vibrational wavenumbers, cm⁻¹: 24, 28, 35, 52, 78, 100, 119, 145, 167, 192, 197, 237, 247, 254, 284, 298, 318, 338, 353, 362, 389, 415, 427, 439, 460, 488, 504, 518, 543, 546, 575, 598, 607, 629, 674, 704, 706, 711, 723, 751, 760, 768, 811, 828, 842, 846, 855, 873, 887, 890, 906, 925, 944, 954, 973, 980, 986, 996, 997, 999, 1015, 1030, 1042, 1050, 1054, 1066, 1101, 1108, 1120, 1129, 1139, 1153, 1161, 1171, 1173, 1174, 1202, 1206, 1215, 1220, 1240, 1250, 1252, 1273, 1278, 1287, 1297, 1310, 1326, 1334, 1339, 1344, 1357, 1363, 1381, 1384, 1392, 1399, 1410, 1414, 1417, 1431, 1436, 1469, 1477, 1481, 1484, 1490, 1496, 1504, 1517, 1522, 1533, 1538, 1631, 1639, 1654, 1657, 2972, 2993, 3013, 3013, 3024, 3031, 3035, 3041, 3054, 3063, 3066, 3070, 3073, 3081, 3084, 3164, 3166, 3166, 3183, 3188, 3192, 3204, 3208, 3216, 3579, 3809
Zero-point energy: 1145 kJ/mol
Entropy at 298.15 K (vibrations below 60 cm^-1 counted as 60): 607.8 J/(mol K)
Rotational constants (GHz): 0.388, 0.129, 0.107

O[C@H](Nc1ccccc1)N1CCCC[C@@H]2Cc3ccccc3C[C@@H]21, C21H26N2O:

50
C21H26N2O
H 1.2329 1.3044 -2.4404
H 2.6083 -1.9488 0.9205
H -4.2381 -2.4410 -3.7298
C 1.4139 -2.6949 3.0239
C 0.2607 0.9717 -2.0638
H 0.8867 -3.9145 4.6939
C -1.5329 -0.7495 -2.5466
H -0.1461 0.2279 4.9846
C -2.9301 -1.5296 -0.7443
H 2.8617 0.6139 1.5627
O 3.3563 -0.2539 -0.2474
C -0.6721 2.1834 -1.9762
H -0.1216 -2.0417 5.9774
H 0.7637 3.7760 -1.9997
N 1.9430 -1.2393 1.1828
C 0.2919 -0.5976 4.4404
C 0.4731 0.2033 -0.7502
H -2.2279 -1.2429 -4.5125
H -0.5278 0.4436 -4.0055
H 3.7531 0.5701 -0.5366
H -0.7941 4.2238 -1.3380
H -3.1205 -1.6077 0.3189
H -1.3503 0.6382 0.3028
C 0.8342 -0.3617 3.1798
C -3.8120 -2.1019 -1.6485
C 1.6761 2.2536 0.1199
H -0.2785 2.8841 0.7297
C 2.3806 0.0567 0.7481
C -0.2966 -0.0492 -3.0589
H 0.7898 0.6243 2.7427
H -0.9955 2.4327 -2.9900
H -4.6896 -2.6241 -1.2941
C -2.4273 -1.3272 -3.4511
H 1.0087 -0.7061 -1.0327
N 1.2877 0.8627 0.2877
C 0.3023 -1.8681 4.9994
C -3.5583 -2.0006 -3.0140
C 1.4087 -1.4131 2.4604
H -0.6753 -0.9332 0.6502
C -0.0495 3.4256 -1.3558
H 0.4732 -0.7962 -3.2738
C 0.8676 -2.9170 4.2777
C -1.7877 -0.8501 -1.1759
H 0.8485 4.1937 0.4211
C -0.8652 -0.2267 -0.1584
H 2.3200 2.4211 -0.7598
H -1.5798 1.9127 -1.4323
H 1.8503 -3.5152 2.4678
H 2.2803 2.5010 0.9960
C 0.5035 3.2273 0.0482

Vibrational wavenumbers, cm⁻¹: 25, 32, 43, 51, 66, 116, 119, 140, 154, 186, 218, 230, 236, 249, 265, 283, 314, 348, 358, 365, 392, 408, 415, 438, 449, 486, 499, 512, 531, 532, 560, 591, 610, 629, 648, 665, 704, 707, 720, 749, 759, 765, 817, 838, 845, 854, 858, 872, 874, 888, 899, 937, 956, 960, 977, 980, 993, 995, 997, 1013, 1019, 1031, 1038, 1049, 1051, 1062, 1090, 1111, 1124, 1125, 1135, 1141, 1160, 1171, 1173, 1178, 1199, 1209, 1211, 1215, 1229, 1246, 1256, 1266, 1276, 1295, 1297, 1304, 1328, 1331, 1342, 1349, 1359, 1364, 1371, 1383, 1388, 1394, 1402, 1410, 1418, 1447, 1455, 1467, 1474, 1484, 1486, 1490, 1494, 1506, 1516, 1526, 1530, 1544, 1627, 1637, 1653, 1658, 2916, 2978, 3012, 3015, 3024, 3028, 3030, 3031, 3045, 3047, 3063, 3066, 3076, 3081, 3088, 3163, 3166, 3167, 3181, 3187, 3191, 3203, 3208, 3213, 3602, 3850
Zero-point energy: 1144 kJ/mol
Entropy at 298.15 K (vibrations below 60 cm^-1 counted as 60): 609.2 J/(mol K)
Rotational constants (GHz): 0.309, 0.184, 0.140

CC(=O)N[C@]1(NC(=O)[C@H]2CCNC2)C[C@H]2CSCC[C@]2(NO)C1, C15H26N4O3S:

49
C15H26N4O3S
H -2.9141 -2.9258 0.0273
C -1.5101 -4.4293 0.6556
H 0.3993 -2.9011 -1.4828
H 2.4844 2.0075 -4.2828
C 1.2315 -1.1498 -0.5804
C 1.4671 1.9193 -3.9145
H 1.0728 2.9218 -3.7488
H -2.0189 -0.2806 -0.7182
S 0.1420 -5.0843 0.3010
C 1.4902 1.1898 -2.5948
H 2.4464 2.7695 2.2071
C -0.9382 -2.0865 -0.0740
C 0.1507 -0.1219 -1.0151
H 1.6660 -0.8601 0.3790
C 1.0224 3.5154 0.9048
C -0.4649 3.1467 0.8058
C 0.5286 2.6428 2.9876
H -1.5028 3.3907 2.7216
N 0.1033 0.9520 -0.0334
H -0.2700 -0.8974 1.4270
O -2.1796 -1.0434 1.6409
H -1.0709 3.9867 0.4788
H 0.9177 1.1097 0.5533
H -1.5596 -4.1499 1.7065
H 1.1684 -3.2228 1.4426
C -1.1826 -0.9064 -1.0146
H -0.4195 0.6118 -2.8848
H 0.6603 3.5550 3.5809
C 0.4889 -2.4838 -0.4754
O 2.4084 1.3078 -1.7999
H 0.8455 1.4194 -4.6536
H 1.1161 4.5547 1.2435
H -1.9084 -3.5621 -1.2754
H -1.2989 1.7141 2.2333
H 1.5601 3.3977 -0.0360
N 1.5069 2.5581 1.9000
H -2.5003 -1.5643 2.3800
H 0.6173 1.7861 3.6529
N 0.4082 0.3904 -2.3549
O -1.5325 2.1254 -1.0938
C 1.1044 -3.5517 0.4058
H 2.1055 -3.8140 0.0633
C -0.8184 2.6914 2.2477
C -1.9039 -3.2511 -0.2291
H 2.0477 -1.1790 -1.2959
N -0.9168 -1.6752 1.3420
C -0.6949 2.0402 -0.2060
H -2.1826 -5.2707 0.4945
H -1.3722 -1.2929 -2.0184

Vibrational wavenumbers, cm⁻¹: 23, 34, 37, 52, 66, 79, 88, 90, 100, 112, 140, 155, 175, 192, 218, 237, 248, 260, 284, 297, 319, 328, 341, 344, 394, 403, 422, 460, 472, 483, 495, 532, 551, 556, 599, 624, 628, 672, 674, 709, 721, 729, 762, 775, 789, 819, 841, 865, 879, 892, 895, 905, 917, 935, 952, 957, 964, 978, 993, 998, 1020, 1034, 1038, 1050, 1060, 1064, 1084, 1105, 1108, 1117, 1132, 1137, 1159, 1163, 1169, 1188, 1198, 1216, 1232, 1249, 1260, 1267, 1270, 1292, 1297, 1301, 1308, 1312, 1315, 1325, 1337, 1350, 1356, 1357, 1370, 1388, 1400, 1402, 1403, 1435, 1462, 1471, 1476, 1480, 1487, 1494, 1496, 1505, 1516, 1522, 1529, 1534, 1568, 1729, 1746, 2982, 2988, 3028, 3040, 3049, 3052, 3054, 3056, 3063, 3072, 3089, 3092, 3096, 3110, 3118, 3118, 3130, 3131, 3140, 3151, 3162, 3448, 3486, 3546, 3608, 3831
Zero-point energy: 1109 kJ/mol
Entropy at 298.15 K (vibrations below 60 cm^-1 counted as 60): 661.3 J/(mol K)
Rotational constants (GHz): 0.365, 0.172, 0.144

CC(=O)N[C@]1(NC(=O)[C@H]2CCNC2)C[C@@H]2CSCC[C@@]2(NO)C1, C15H26N4O3S:

49
C15H26N4O3S
C 0.4191 2.9507 2.4964
C -0.3773 -3.2762 1.0864
N 0.1772 -2.8313 -1.3122
C -1.7858 3.5806 2.2137
C -1.0600 4.0696 0.9488
C -0.8127 -1.0226 -0.0620
H -0.6043 1.2083 1.0660
H 3.5085 -2.1449 0.6956
C 2.5752 -2.6301 0.4103
H -0.4803 -2.7724 2.0500
C -0.9980 0.8007 -4.2536
H 1.7905 -0.8578 -1.5927
H -0.5320 0.1790 -5.0158
S 2.2918 -3.9018 1.6725
H -2.0266 0.9804 -4.5558
H -1.4288 -2.6874 -2.2670
H -1.5476 3.7055 0.0465
C 0.3788 3.4946 1.0654
H -1.0440 5.1552 0.8997
O -1.0879 -3.3862 -1.6857
H 1.1360 4.2541 0.8936
H 1.1398 2.1450 2.6290
H 0.7790 -3.6460 -1.2869
C 0.6156 -4.4256 1.2207
C 1.4305 -1.6371 0.3850
C -1.0123 0.0212 -2.9589
H -1.1135 -0.7323 0.9467
N -0.2478 0.5593 -1.9851
H 2.2546 0.2808 -0.3177
N -0.0105 1.2492 0.2450
H -1.7054 -1.1888 -0.6521
H 0.6696 3.7650 3.1871
H -1.3511 -3.6778 0.8016
H -2.8009 3.2433 2.0170
C 0.0711 -2.2630 0.0394
H -1.1452 2.2239 3.6393
H 0.6522 -5.0171 0.3048
N -0.9508 2.4670 2.6775
H -0.4646 1.7457 -4.1856
O -1.6903 -0.9977 -2.8722
H 0.2915 1.3783 -2.2293
C 0.0918 0.0927 -0.6429
C 1.5344 -0.4824 -0.6044
H 2.7328 -3.0883 -0.5676
O 1.3056 2.6350 -0.9777
H 0.3129 -5.1004 2.0202
H 1.3298 -1.2293 1.3969
H -1.8268 4.3878 2.9533
C 0.6163 2.4234 0.0168

Vibrational wavenumbers, cm⁻¹: 10, 34, 50, 54, 72, 78, 89, 105, 111, 130, 158, 169, 206, 211, 233, 242, 252, 284, 295, 307, 319, 325, 357, 380, 408, 427, 456, 474, 484, 523, 536, 562, 598, 610, 622, 654, 669, 680, 685, 697, 729, 739, 760, 762, 788, 821, 822, 857, 867, 893, 899, 902, 924, 934, 954, 955, 970, 985, 996, 1003, 1026, 1027, 1040, 1055, 1060, 1069, 1078, 1103, 1104, 1113, 1128, 1138, 1152, 1157, 1174, 1186, 1193, 1206, 1230, 1248, 1256, 1266, 1270, 1272, 1299, 1310, 1310, 1316, 1320, 1331, 1341, 1356, 1363, 1370, 1372, 1401, 1403, 1409, 1425, 1437, 1473, 1481, 1481, 1482, 1485, 1491, 1498, 1503, 1514, 1533, 1543, 1562, 1582, 1714, 1727, 2987, 2996, 3012, 3037, 3045, 3049, 3052, 3057, 3076, 3081, 3092, 3096, 3100, 3104, 3107, 3121, 3133, 3138, 3140, 3151, 3178, 3473, 3508, 3542, 3549, 3638
Zero-point energy: 1112 kJ/mol
Entropy at 298.15 K (vibrations below 60 cm^-1 counted as 60): 647.9 J/(mol K)
Rotational constants (GHz): 0.318, 0.173, 0.134

CC(=O)N[C@]1(NC(=O)[C@@H]2CCNC2)C[C@H]2CSCC[C@@]2(NO)C1, C15H26N4O3S:

49
C15H26N4O3S
C 0.6294 -1.7793 0.1022
H -3.3545 2.1867 -3.2264
H 1.1092 -2.3607 -0.6765
N -0.7354 0.1121 -0.5955
N 2.7722 -1.7752 1.2016
C 0.6252 -0.2654 -0.1957
H 2.7418 1.4292 -3.0666
S -0.7775 -2.1374 3.8922
H -0.7048 0.1580 3.3639
H -0.4830 -4.3712 3.2112
N 1.5169 0.1854 -1.2623
C -0.3763 -3.4217 2.6890
C 2.4949 -0.4359 -1.9566
H 1.2581 -4.0804 1.4505
C -3.1847 2.3654 -0.1018
H -2.7912 4.7792 -2.2238
H 2.0330 0.7729 1.0696
C -1.0792 1.3764 -0.9417
H 3.3052 -0.0503 -3.8777
N -3.0002 3.7796 -0.3832
H -1.2436 -0.7811 1.9825
H 1.7334 -3.3742 2.9853
H -1.1230 -3.4030 1.8927
C -2.6855 2.5842 -2.4655
H 4.2333 0.6247 -2.5458
C 1.3307 -1.9440 1.4510
H 1.6020 -0.4905 3.0434
H 0.3652 1.2708 1.3530
O -0.2708 2.3017 -0.9063
H -1.7175 2.7717 -2.9249
C 0.9119 -0.6760 2.2167
C 1.0099 0.4179 1.1476
H -2.7652 2.0969 0.8669
O 2.8126 -1.6167 -1.8628
O 3.2676 -2.9204 0.5017
C -2.5293 1.6004 -1.2879
H -4.2531 2.1438 -0.0861
C 1.0368 -3.2725 2.1493
C -0.5032 -0.7433 2.7850
C -3.2444 3.8765 -1.8223
H 3.2470 -1.8356 2.0976
H -2.0232 3.9969 -0.2186
H -3.0273 0.6475 -1.4688
H 3.3220 -2.5790 -0.4046
H -1.3841 -0.6265 -0.8030
H -0.4049 -2.1153 0.1937
H 1.4001 1.1732 -1.4347
H -4.3215 3.9390 -1.9829
C 3.2252 0.4656 -2.9248

Vibrational wavenumbers, cm⁻¹: 15, 28, 45, 54, 56, 78, 85, 95, 118, 127, 156, 174, 200, 209, 232, 243, 250, 265, 284, 300, 327, 330, 333, 379, 382, 413, 428, 437, 472, 494, 511, 572, 583, 601, 606, 629, 656, 686, 694, 715, 722, 736, 768, 776, 807, 815, 826, 848, 868, 880, 884, 903, 911, 932, 942, 957, 967, 977, 981, 1008, 1012, 1022, 1031, 1034, 1041, 1055, 1060, 1090, 1108, 1124, 1128, 1136, 1149, 1165, 1170, 1183, 1195, 1211, 1219, 1237, 1255, 1260, 1266, 1287, 1291, 1308, 1314, 1323, 1327, 1333, 1338, 1341, 1362, 1370, 1382, 1392, 1404, 1410, 1432, 1468, 1474, 1480, 1481, 1482, 1488, 1489, 1495, 1498, 1499, 1515, 1529, 1539, 1570, 1706, 1727, 3033, 3034, 3041, 3044, 3049, 3051, 3057, 3059, 3068, 3078, 3083, 3091, 3098, 3106, 3107, 3117, 3133, 3138, 3144, 3154, 3170, 3471, 3501, 3567, 3637, 3650
Zero-point energy: 1110 kJ/mol
Entropy at 298.15 K (vibrations below 60 cm^-1 counted as 60): 654.7 J/(mol K)
Rotational constants (GHz): 0.318, 0.172, 0.122